Calculated positions (Å) and forces (eV/Å, ±0.009), distorted molecules. Atoms in the order of the SMILES, hydrogens last

**CS/C=C/N(C)CC=O**

Energy above the relaxed shape: 0.327 eV

atom x y z Fx Fy Fz
C1 0.808 3.552 0.105 -0.701 1.798 0.511
S2 0.911 2.590 -1.343 -0.178 -1.095 -0.926
C3 -0.094 1.222 -0.876 -1.720 -0.167 -0.010
C4 0.403 -0.034 -0.786 -0.914 1.469 -0.091
N5 -0.323 -1.176 -0.586 1.260 -0.735 -0.376
C6 -1.719 -1.110 -0.328 -0.728 0.816 0.391
C7 0.413 -2.267 -0.018 -1.631 -1.366 0.305
C8 0.549 -2.238 1.463 1.130 -1.218 0.250
O9 0.152 -1.369 2.157 -1.073 1.943 1.197
H10 1.359 4.479 -0.097 -0.069 -0.162 0.040
H11 -0.226 3.854 0.354 0.425 -0.267 -0.192
H12 1.247 3.087 0.952 0.365 -0.528 0.687
H13 -1.219 1.383 -0.775 1.675 -0.020 -0.065
H14 1.449 -0.118 -0.940 0.822 -0.521 0.028
H15 -1.927 -0.626 0.637 -0.034 0.025 -0.171
H16 -2.146 -2.099 -0.283 -0.022 -0.378 -0.150
H17 -2.218 -0.536 -1.120 0.122 -0.217 0.186
H18 -0.067 -3.262 -0.210 0.113 0.749 -0.227
H19 1.391 -2.368 -0.401 1.179 0.154 -0.774
H20 1.090 -3.066 1.974 -0.018 -0.281 -0.614

**O=C(O)[C@H](O)/C=C/c1cccs1**

Energy above the relaxed shape: 0.907 eV

atom x y z Fx Fy Fz
O1 -3.753 -0.672 -0.990 1.759 0.318 3.186
C2 -3.137 -0.539 0.116 -4.371 -3.175 -4.751
O3 -3.204 -1.482 1.050 1.043 1.280 0.777
C4 -2.371 0.603 0.372 4.371 2.560 0.926
O5 -2.380 1.561 -0.646 1.310 1.017 2.520
C6 -0.887 0.143 0.558 -0.741 -0.503 0.757
C7 0.124 0.538 -0.225 0.505 -1.296 1.977
C8 1.528 0.178 -0.068 1.329 0.086 -1.107
C9 2.586 0.659 -0.904 -0.474 -2.657 3.059
C10 3.835 0.024 -0.524 -0.113 0.709 0.178
C11 3.727 -0.863 0.530 0.962 -0.363 0.045
S12 2.116 -1.022 1.078 -0.417 0.820 -0.647
H13 -3.745 -2.174 0.712 -0.741 -0.885 -0.566
H14 -2.644 1.040 1.328 -0.288 0.186 0.157
H15 -2.928 1.231 -1.289 -2.173 -1.186 -2.630
H16 -0.762 -0.540 1.414 0.184 0.323 -0.526
H17 -0.054 1.221 -0.970 -0.541 1.439 -1.733
H18 2.450 1.345 -1.688 -0.121 0.719 -0.722
H19 4.798 0.347 -0.927 -0.365 -0.368 0.001
H20 4.534 -1.460 1.053 -1.117 0.976 -0.899